Calculated torsional profiles (isolated molecules, the rest relaxed at each angle, atoms numbered as in the SMILES, hydrogens last, ±0.1 kcal/mol):

**C=Cc1cccc(CC)c1**

C6-C7-C8-C9 angle (degrees): energy (kcal/mol)
- 0: 0.9
- 60: 0.3
- 120: 0.4
- 180: 0.7
- 240: 0.4
- 300: 0.3

**O=C1OC[C@@H]1CF**

C4-C5-C6-F7 angle (degrees): energy (kcal/mol)
- 0: 3.2
- 60: 0.5
- 120: 2.8
- 180: 2.1
- 240: 5.8
- 300: 0.7